**Torsional energies (calculated, gas phase, the rest relaxed at each angle, atoms numbered as in the SMILES, hydrogens last, machine-learned potential, ±0.4 kJ/mol)**

CCC1CCCC1:

| C1-C2-C3-C4 angle (degrees) | torsional energy (kJ/mol) |
| --- | --- |
| 0 | 20.2 |
| 30 | 10.2 |
| 60 | 0.0 |
| 90 | 5.5 |
| 120 | 13.2 |
| 150 | 6.2 |
| 180 | 0.0 |
| 210 | 6.2 |
| 240 | 13.2 |
| 270 | 5.5 |
| 300 | 0.0 |
| 330 | 10.2 |

C#CC(=O)/C=C/C=C:

| C2-C3-C5-C6 angle (degrees) | torsional energy (kJ/mol) |
| --- | --- |
| 0 | 0.0 |
| 30 | 5.8 |
| 60 | 21.4 |
| 90 | 33.2 |
| 120 | 21.4 |
| 150 | 8.9 |
| 180 | 4.8 |
| 210 | 8.9 |
| 240 | 21.4 |
| 270 | 33.2 |
| 300 | 21.4 |
| 330 | 5.8 |

N#CC/C=C/Cl:

| C2-C3-C4-C5 angle (degrees) | torsional energy (kJ/mol) |
| --- | --- |
| 0 | 0.0 |
| 30 | 4.7 |
| 60 | 11.6 |
| 90 | 7.7 |
| 120 | 3.7 |
| 150 | 7.0 |
| 180 | 11.8 |
| 210 | 7.0 |
| 240 | 3.7 |
| 270 | 7.7 |
| 300 | 11.6 |
| 330 | 4.7 |

FC(F)[C@@H]1CCN=N1:

| F1-C2-C4-C5 angle (degrees) | torsional energy (kJ/mol) |
| --- | --- |
| 0 | 15.4 |
| 30 | 3.3 |
| 60 | 1.9 |
| 90 | 19.2 |
| 120 | 29.0 |
| 150 | 16.6 |
| 180 | 9.5 |
| 210 | 20.7 |
| 240 | 28.6 |
| 270 | 16.9 |
| 300 | 5.8 |
| 330 | 10.4 |

O=CC(=O)F:

| O1-C2-C3-O4 angle (degrees) | torsional energy (kJ/mol) |
| --- | --- |
| 0 | 5.3 |
| 30 | 7.3 |
| 60 | 12.1 |
| 90 | 14.9 |
| 120 | 9.8 |
| 150 | 2.8 |
| 180 | 0.0 |
| 210 | 2.8 |
| 240 | 9.8 |
| 270 | 14.9 |
| 300 | 12.1 |
| 330 | 7.3 |

COCS:

| C1-O2-C3-S4 angle (degrees) | torsional energy (kJ/mol) |
| --- | --- |
| 0 | 25.0 |
| 30 | 13.8 |
| 60 | 0.8 |
| 90 | 3.9 |
| 120 | 14.4 |
| 150 | 12.9 |
| 180 | 9.1 |
| 210 | 12.9 |
| 240 | 14.4 |
| 270 | 3.9 |
| 300 | 0.8 |
| 330 | 13.8 |